Computed bond lengths and angles (gas phase, atoms numbered as in the SMILES, hydrogens last)

**CSCC(=O)CC(=O)O**

bond	length (Å)
C1-S2	1.802
S2-C3	1.810
C3-C4	1.506
C4=O5	1.211
C4-C6	1.517
C6-C7	1.505
C7=O8	1.203
C7-O9	1.344

angle	value (degrees)
C1-S2-C3	99.5
S2-C3-C4	108.3
C3-C4-O5	121.6
C3-C4-C6	117.4
O5-C4-C6	120.9
C4-C6-C7	111.4
C6-C7-O8	125.6
C6-C7-O9	111.4
O8-C7-O9	123.0

**CSCC(=O)CC(C)(C)C**

bond	length (Å)
C1-S2	1.801
S2-C3	1.810
C3-C4	1.513
C4=O5	1.213
C4-C6	1.512
C6-C7	1.532
C7-C8	1.528
C7-C9	1.528
C7-C10	1.529

angle	value (degrees)
C1-S2-C3	99.6
S2-C3-C4	108.8
C3-C4-O5	119.9
C3-C4-C6	115.6
O5-C4-C6	124.5
C4-C6-C7	118.1
C6-C7-C8	111.2
C6-C7-C9	110.3
C6-C7-C10	107.2
C8-C7-C9	110.2
C8-C7-C10	108.9
C9-C7-C10	108.9

**CSCC(=O)CF**

bond	length (Å)
C1-S2	1.801
S2-C3	1.813
C3-C4	1.501
C4=O5	1.211
C4-C6	1.517
C6-F7	1.380

angle	value (degrees)
C1-S2-C3	99.1
S2-C3-C4	106.9
C3-C4-O5	122.7
C3-C4-C6	118.3
O5-C4-C6	118.8
C4-C6-F7	111.8

**CSCC(=O)CN**

bond	length (Å)
C1-S2	1.801
S2-C3	1.812
C3-C4	1.508
C4=O5	1.213
C4-C6	1.519
C6-N7	1.445

angle	value (degrees)
C1-S2-C3	99.5
S2-C3-C4	108.4
C3-C4-O5	121.3
C3-C4-C6	116.6
O5-C4-C6	122.1
C4-C6-N7	115.8

**CSCC(=O)CNC(C)=O**

bond	length (Å)
C1-S2	1.801
S2-C3	1.811
C3-C4	1.504
C4=O5	1.214
C4-C6	1.508
C6-N7	1.433
N7-C8	1.356
C8-C9	1.508
C8=O10	1.220

angle	value (degrees)
C1-S2-C3	99.6
S2-C3-C4	108.5
C3-C4-O5	121.6
C3-C4-C6	116.5
O5-C4-C6	121.8
C4-C6-N7	109.9
C6-N7-C8	120.8
N7-C8-C9	115.9
N7-C8-O10	121.6
C9-C8-O10	122.4

**CSCC(=O)COP(=O)(O)O**

bond	length (Å)
C1-S2	1.804
S2-C3	1.810
C3-C4	1.504
C4=O5	1.214
C4-C6	1.515
C6-O7	1.414
O7-P8	1.595
P8=O9	1.453
P8-O10	1.574
P8-O11	1.569

angle	value (degrees)
C1-S2-C3	99.7
S2-C3-C4	110.8
C3-C4-O5	121.2
C3-C4-C6	117.0
O5-C4-C6	121.8
C4-C6-O7	112.3
C6-O7-P8	118.0
O7-P8-O9	112.4
O7-P8-O10	104.3
O7-P8-O11	104.3
O9-P8-O10	118.4
O9-P8-O11	114.3
O10-P8-O11	101.6